Proton affinity by substituent, computed (gas phase, 298.15 K, ±0.6 kcal/mol):

substituent	molecule	product	proton affinity (kcal/mol)
methylsulfonyl	CS(=O)(=O)c1cnc(-c2ccccc2)cn1	CS(=O)(=O)c1cnc(-c2ccccc2)c[nH+]1	211.0
amino	Nc1cnc(-c2ccccc2)cn1	Nc1cnc(-c2ccccc2)c[nH+]1	219.4
acetoxy	CC(=O)Oc1cnc(-c2ccccc2)cn1	CC(=O)Oc1cnc(-c2ccccc2)c[nH+]1	218.8
chloro	Clc1cnc(-c2ccccc2)cn1	Clc1cnc(-c2ccccc2)c[nH+]1	209.9
mercapto	Sc1cnc(-c2ccccc2)cn1	Sc1cnc(-c2ccccc2)c[nH+]1	214.2
vinyl	C=Cc1cnc(-c2ccccc2)cn1	C=Cc1cnc(-c2ccccc2)c[nH+]1	218.9
ethyl	CCc1cnc(-c2ccccc2)cn1	CCc1cnc(-c2ccccc2)c[nH+]1	221.1
fluoro	Fc1cnc(-c2ccccc2)cn1	Fc1cnc(-c2ccccc2)c[nH+]1	204.9
cyclopropyl	c1ccc(-c2cnc(C3CC3)cn2)cc1	c1ccc(-c2c[nH+]c(C3CC3)cn2)cc1	220.7
isopropyl	CC(C)c1cnc(-c2ccccc2)cn1	CC(C)c1cnc(-c2ccccc2)c[nH+]1	221.4
tert-butyl	CC(C)(C)c1cnc(-c2ccccc2)cn1	CC(C)(C)c1cnc(-c2ccccc2)c[nH+]1	223.1
methylthio	CSc1cnc(-c2ccccc2)cn1	CSc1cnc(-c2ccccc2)c[nH+]1	217.7
bromo	Brc1cnc(-c2ccccc2)cn1	Brc1cnc(-c2ccccc2)c[nH+]1	210.8
aminomethyl	NCc1cnc(-c2ccccc2)cn1	NCc1cnc(-c2ccccc2)c[nH+]1	227.5
nitro	O=[N+]([O-])c1cnc(-c2ccccc2)cn1	O=[N+]([O-])c1cnc(-c2ccccc2)c[nH+]1	204.3
methoxycarbonyl	COC(=O)c1cnc(-c2ccccc2)cn1	COC(=O)c1cnc(-c2ccccc2)c[nH+]1	220.1
acetyl	CC(=O)c1cnc(-c2ccccc2)cn1	CC(=O)c1cnc(-c2ccccc2)c[nH+]1	217.5
methoxy	COc1cnc(-c2ccccc2)cn1	COc1cnc(-c2ccccc2)c[nH+]1	216.0
formyl	O=Cc1cnc(-c2ccccc2)cn1	O=Cc1cnc(-c2ccccc2)c[nH+]1	213.3
cyano	N#Cc1cnc(-c2ccccc2)cn1	N#Cc1cnc(-c2ccccc2)c[nH+]1	203.9
dimethylamino	CN(C)c1cnc(-c2ccccc2)cn1	CN(C)c1cnc(-c2ccccc2)c[nH+]1	225.8
H	c1ccc(-c2cnccn2)cc1	c1ccc(-c2c[nH+]ccn2)cc1	215.8
carboxy	O=C(O)c1cnc(-c2ccccc2)cn1	O=C(O)c1cnc(-c2ccccc2)c[nH+]1	214.4
hydroxymethyl	OCc1cnc(-c2ccccc2)cn1	OCc1cnc(-c2ccccc2)c[nH+]1	222.0
trifluoromethyl	FC(F)(F)c1cnc(-c2ccccc2)cn1	FC(F)(F)c1cnc(-c2ccccc2)c[nH+]1	206.9
carbamoyl	NC(=O)c1cnc(-c2ccccc2)cn1	NC(=O)c1cnc(-c2ccccc2)c[nH+]1	215.7
ethynyl	C#Cc1cnc(-c2ccccc2)cn1	C#Cc1cnc(-c2ccccc2)c[nH+]1	216.8
hydroxy	Oc1cnc(-c2ccccc2)cn1	Oc1cnc(-c2ccccc2)c[nH+]1	211.7